**Electron affinities of radicals (calculated, gas phase, 298.15 K, ±2 kJ/mol)**

{"radical": "[CH2]S(=O)CC(=O)CCO", "anion": "[CH2-]S(=O)CC(=O)CCO", "electron_affinity_kj_per_mol": 221.4}
{"radical": "CS(=O)[CH]C(=O)CCO", "anion": "CS(=O)[CH-]C(=O)CCO", "electron_affinity_kj_per_mol": 292.2}
{"radical": "CS(=O)CC(=O)[CH]CO", "anion": "CS(=O)CC(=O)[CH-]CO", "electron_affinity_kj_per_mol": 263.2}
{"radical": "CS(=O)CC(=O)CC[O]", "anion": "CS(=O)CC(=O)CC[O-]", "electron_affinity_kj_per_mol": 273.0}
{"radical": "[CH2]S(=O)CC(=O)CO", "anion": "[CH2-]S(=O)CC(=O)CO", "electron_affinity_kj_per_mol": 235.8}
{"radical": "CS(=O)[CH]C(=O)CO", "anion": "CS(=O)[CH-]C(=O)CO", "electron_affinity_kj_per_mol": 293.2}
{"radical": "CS(=O)CC(=O)[CH]O", "anion": "CS(=O)CC(=O)[CH-]O", "electron_affinity_kj_per_mol": 194.4}
{"radical": "CS(=O)CC(=O)C[O]", "anion": "CS(=O)CC(=O)C[O-]", "electron_affinity_kj_per_mol": 257.9}